## Bonds broken and formed (computed, isolated molecules, 298.15 K, bond dissociation enthalpies in kcal/mol, ±0.6 kcal/mol)

Cc1ccc(C=CCCO)cc1 + BrBr -> Cc1ccc(C=CBr)cc1 + OCCBr: ΔH -4.1 kcal/mol
  broken: C-C in Cc1ccc(C=CCCO)cc1 102.3, Br-Br in BrBr 46.0
  formed: C-Br in Cc1ccc(C=CBr)cc1 80.0, C-Br in OCCBr 72.4